# Isomers (calculated, isolated molecules, 298.15 K)

## C11H21N3O5S2 (±0.3 kcal/mol)

isomer: enthalpy above the lowest of these (kcal/mol)
- C=CN1C[C@@H](N)[C@H](S(=O)(=O)COCS)[C@]1(NC(C)=O)OC: 0.0
- C=CN1C[C@@H](N)[C@@H](S(=O)(=O)COCS)[C@@]1(NC(C)=O)OC: 6.2
- C=CN1C[C@@H](N)[C@H](S(=O)(=O)COCS)[C@@]1(NC(C)=O)OC: 6.2
- C=CN1C[C@@H](N)[C@@H](S(=O)(=O)COCS)[C@]1(NC(C)=O)OC: 8.3

## C8H17FN2O2 (±0.6 kcal/mol)

- NC[C@@H](CO)O[C@@]1(CCF)CCN1: 0.0
- CC[C@@H]1[C@@H](F)[C@H](CO)NC[C@H]1NO: 8.5

## C8H13BO3S (±0.6 kcal/mol)

- CC(C)(C)Oc1csc(B(O)O)c1: 0.0
- C=C[C@@H]1C[C@H]2CCS[C@@]2(B(O)O)O1: 8.8
- C=C[C@@H](S/C=C\CC(C)=O)B(O)O: 20.9

## C15H22N4O2 (±0.3 kcal/mol)

- NC(=O)[C@@]12CC[C@@H](N)C[C@@H]1CC[C@H]2COc1ccncn1: 0.0
- NC(=O)[C@@]12CC[C@@H](N)C[C@@H]1CC[C@@H]2COc1ccncn1: 0.6
- NC(=O)[C@@]12CC[C@@H](N)C[C@H]1CC[C@H]2COc1ccncn1: 1.3
- NC(=O)[C@@]12CC[C@@H](N)C[C@H]1CC[C@@H]2COc1ccncn1: 3.5

## C7H11ClO3 (±0.2 kcal/mol)

- COC/C(O)=C/C(=O)CCCl: 0.0
- COC/C(O)=C\C(=O)CCCl: 5.6

## C13H16OS (±0.2 kcal/mol)

- C=CC/C=C/CO[C@@H](C=C)c1cccs1: 0.0
- C=CC/C=C\CO[C@@H](C=C)c1cccs1: 1.5

## C4H5ClF3NO (±0.2 kcal/mol)

- FC(F)(F)O[N@@]1C[C@@H]1CCl: 0.0
- FC(F)(F)O[N@@]1C[C@H]1CCl: 1.6

## C5H10N4OS (±0.5 kcal/mol)

- C[C@@H](N)Oc1nnn(C)c1S: 0.0
- CCc1nnsc1NNCO: 19.6